Conformers of C=COC/C=C\C1CC1 (calculated, isolated molecules, atoms numbered as in the SMILES, hydrogens last, machine-learned potential, ±0.4 kJ/mol):

| conformer | shape | ΔE (kJ/mol) |
| --- | --- | --- |
| 1 | C1-C2-O3-C4 2°; C2-O3-C4-C5 -77°; O3-C4-C5-C6 132°; C5-C6-C7-C8 150° | 0.0 |
| 2 | C1-C2-O3-C4 1°; C2-O3-C4-C5 -73°; O3-C4-C5-C6 -64°; C5-C6-C7-C8 -146° | 4.2 |
| 3 | C1-C2-O3-C4 0°; C2-O3-C4-C5 -179°; O3-C4-C5-C6 -110°; C5-C6-C7-C8 47° | 5.2 |
| 4 | C1-C2-O3-C4 0°; C2-O3-C4-C5 178°; O3-C4-C5-C6 130°; C5-C6-C7-C8 77° | 8.4 |
| 5 | C1-C2-O3-C4 1°; C2-O3-C4-C5 -80°; O3-C4-C5-C6 -131°; C5-C6-C7-C8 62° | 10.8 |